Computed deprotonation enthalpies (isolated molecules, 298.15 K, ±0.5 kcal/mol)

**NN1CCC(O)C1**

ion formed,atom,deprotonation enthalpy (kcal/mol)
NN1CCC([O-])C1,O,368.0
[NH-]N1CCC(O)C1,N,386.0

**NN1CCCC1**

ion formed,atom,deprotonation enthalpy (kcal/mol)
[NH-]N1CCCC1,N,391.9

**O=C(O)C1CCN(O)C1**

ion formed,atom,deprotonation enthalpy (kcal/mol)
O=C([O-])C1CCN(O)C1,O,342.2
O=C(O)[C-]1CCN(O)C1,C,365.4

**O=C(O)N1CCC(O)C1**

ion formed,atom,deprotonation enthalpy (kcal/mol)
O=C([O-])N1CCC(O)C1,O,343.4
O=C(O)N1CCC([O-])C1,O,363.9

**O=C(O)N1CCC(S)C1**

ion formed,atom,deprotonation enthalpy (kcal/mol)
O=C(O)N1CCC([S-])C1,S,342.5
O=C([O-])N1CCC(S)C1,O,343.3

**O=C(O)N1CCCC1**

ion formed,atom,deprotonation enthalpy (kcal/mol)
O=C([O-])N1CCCC1,O,348.7

**O=CC1CCN(Cl)C1**

ion formed,atom,deprotonation enthalpy (kcal/mol)
O=C[C-]1CCN(Cl)C1,C,354.3

**O=CC1CCN(O)C1**

ion formed,atom,deprotonation enthalpy (kcal/mol)
O=CC1CCN([O-])C1,O,357.5
O=C[C-]1CCN(O)C1,C,361.1